Computed bonds broken and formed (isolated molecules, 298.15 K, bond dissociation enthalpies in kJ/mol, from a machine-learned potential, ±2 kJ/mol)

C=Cc1c[nH]c(Br)n1 + OO (hydrogen peroxide) → Oc1c[nH]c(Br)n1 + C=CO (vinyl alcohol): ΔH -223.7 kJ/mol
  broken: C-C in C=Cc1c[nH]c(Br)n1 516.4, O-O in OO (hydrogen peroxide) 209.5
  formed: C-O in Oc1c[nH]c(Br)n1 490.8, C-O in C=CO (vinyl alcohol) 458.8